Electron affinities of radicals (calculated, isolated molecules, 298.15 K, ±0.5 kcal/mol)

{"radical": "Cc1nc([NH])cs1", "anion": "Cc1nc([NH-])cs1", "electron_affinity_kcal_per_mol": 33.2}
{"radical": "C[C](C(=O)O)C(C)C", "anion": "C[C-](C(=O)O)C(C)C", "electron_affinity_kcal_per_mol": 34.8}
{"radical": "CC(C)C(C)C([O])=O", "anion": "CC(C)C(C)C(=O)[O-]", "electron_affinity_kcal_per_mol": 78.2}